Conformers (computed, isolated molecules, atoms numbered as in the SMILES, hydrogens last, ±0.4 kJ/mol)

C[C@@H]1CCCC[C@@H]1/C=N/[C@H]1CCNC1:

conformer: shape | ΔE (kJ/mol)
1: C6-C7-C8-N9 119°; C8-N9-C10-C11 130°; C1 on C2 equatorial; C8 on C7 axial | 0.0
2: C6-C7-C8-N9 112°; C8-N9-C10-C11 126°; C1 on C2 equatorial; C8 on C7 axial | 0.1
3: C6-C7-C8-N9 -114°; C8-N9-C10-C11 127°; C1 on C2 equatorial; C8 on C7 axial | 1.1
4: C6-C7-C8-N9 107°; C8-N9-C10-C11 -19°; C1 on C2 equatorial; C8 on C7 axial | 14.7

C[C@@H]1CCCC[C@@H]1/C=N\[C@@H]1CCNC1:

1: C6-C7-C8-N9 157°; C8-N9-C10-C11 -132°; C1 on C2 axial; C8 on C7 equatorial | 0.0
2: C6-C7-C8-N9 146°; C8-N9-C10-C11 -100°; C1 on C2 axial; C8 on C7 equatorial | 0.0
3: C6-C7-C8-N9 158°; C8-N9-C10-C11 -142°; C1 on C2 axial; C8 on C7 equatorial | 3.7
4: C6-C7-C8-N9 157°; C8-N9-C10-C11 -133°; C1 on C2 axial; C8 on C7 equatorial | 4.2
5: C6-C7-C8-N9 144°; C8-N9-C10-C11 -99°; C1 on C2 axial; C8 on C7 equatorial | 5.5

C[C@@H]1CCCC[C@@H]1/C=N\[C@H]1CCNC1:

1: C6-C7-C8-N9 159°; C8-N9-C10-C11 109°; C1 on C2 axial; C8 on C7 equatorial | 0.0
2: C6-C7-C8-N9 159°; C8-N9-C10-C11 114°; C1 on C2 axial; C8 on C7 equatorial | 5.8
3: C6-C7-C8-N9 161°; C8-N9-C10-C11 110°; C1 on C2 axial; C8 on C7 equatorial | 6.0
4: C6-C7-C8-N9 89°; C8-N9-C10-C11 99°; C1 on C2 equatorial; C8 on C7 axial | 9.9

C[C@@H]1CCCC[C@H]1CNc1ccccc1:

1: C6-C7-C8-N9 -60°; C7-C8-N9-C10 -65°; C8-N9-C10-C11 159°; C1 on C2 equatorial; C8 on C7 equatorial | 0.0
2: C6-C7-C8-N9 70°; C7-C8-N9-C10 -175°; C8-N9-C10-C11 -17°; C1 on C2 equatorial; C8 on C7 equatorial | 0.8
3: C6-C7-C8-N9 -65°; C7-C8-N9-C10 175°; C8-N9-C10-C11 -167°; C1 on C2 equatorial; C8 on C7 equatorial | 3.4
4: C6-C7-C8-N9 -147°; C7-C8-N9-C10 63°; C8-N9-C10-C11 20°; C1 on C2 equatorial; C8 on C7 equatorial | 4.0
5: C6-C7-C8-N9 61°; C7-C8-N9-C10 90°; C8-N9-C10-C11 -140°; C1 on C2 equatorial; C8 on C7 equatorial | 6.8